**Electron affinities of radicals (computed, isolated molecules, 298.15 K, machine-learned potential, ±2 kJ/mol)**

| radical | anion | electron affinity (kJ/mol) |
| --- | --- | --- |
| N#Cc1cnc(OC2=NC=C[N]2)nc1 | N#Cc1cnc(Oc2ncc[n-]2)nc1 | 295.5 |